## Geometry and vibrations, calculated (gas phase, Å, at the energy minimum)

### O=C(NCCl)c1cccc(C2CC2)c1, C11H12ClNO

26
O=C(NCCl)c1cccc(C2CC2)c1 C11H12ClNO
H -0.8971 3.1287 1.5130
C -0.4875 -1.5273 1.3258
C 0.2594 1.2627 -1.0833
H -0.0121 3.3671 -0.7740
H 0.8091 2.4591 -2.7992
Cl -2.4917 -3.0078 3.7778
N -0.4353 -1.6592 2.6921
C -0.7478 -2.8902 3.3127
C -0.7263 0.9926 1.5325
H 2.6284 0.9773 -3.6068
H -0.1913 -3.0175 4.2328
O -0.5944 -2.4915 0.5937
C 0.7768 1.4330 -2.4611
H -1.1502 0.9040 2.5236
H 0.2943 0.7512 -4.5204
H 0.3722 -0.8977 -1.0401
C 1.8735 0.5333 -2.9767
H 2.2294 -0.2309 -2.3018
C 0.4869 0.3978 -3.5194
H -0.5619 -3.6952 2.6135
H -0.0953 -0.4594 -3.2160
C 0.1199 0.0047 -0.4997
C -0.3583 -0.1357 0.7994
C -0.6002 2.2504 0.9577
C -0.1064 2.3828 -0.3344
H -0.3942 -0.8323 3.2582

Vibrational wavenumbers, cm⁻¹: 20, 42, 59, 71, 114, 128, 166, 222, 308, 319, 343, 383, 395, 442, 484, 501, 551, 590, 667, 699, 705, 751, 761, 795, 813, 834, 855, 902, 934, 938, 944, 993, 1015, 1018, 1054, 1076, 1079, 1100, 1116, 1132, 1172, 1195, 1206, 1208, 1241, 1263, 1290, 1317, 1345, 1353, 1420, 1469, 1477, 1481, 1510, 1531, 1549, 1632, 1658, 1751, 3126, 3146, 3149, 3172, 3176, 3182, 3194, 3204, 3204, 3233, 3246, 3662
Zero-point energy: 131.6 kcal/mol
Entropy at 298.15 K (vibrations below 60 cm^-1 counted as 60): 483.2 J/(mol K)
Rotational constants (GHz): 1.391, 0.266, 0.235

### CC[C@H]1CCC[C@H](C2CC2)C1, C11H20

31
CC[C@H]1CCC[C@H](C2CC2)C1 C11H20
H -2.1806 -1.9412 -0.6020
H 0.7713 1.2016 1.8260
H 2.5485 -1.9104 -1.1670
C 0.0625 1.9197 -0.0170
C -2.1740 -0.1696 0.6406
H 1.7029 -0.2170 0.0139
H -1.1286 -0.0983 2.5096
H -0.3139 -0.5356 -1.3911
C 0.1205 0.8291 1.0273
H -2.3978 0.4938 -0.1993
H -3.1281 -0.3990 1.1176
C -1.5253 -1.4467 0.1189
C -1.2558 0.5404 1.6303
H -1.7097 1.4726 1.9727
C 0.4572 -2.4884 -1.0128
H -0.4912 4.0780 -0.1096
C 1.2892 2.7481 -0.2653
C 0.0965 3.3516 0.4308
C -0.1628 -1.1838 -0.5192
H -0.5475 1.7163 -0.8871
H 2.1594 2.5304 0.3375
H 0.6301 -3.1407 -0.1512
H -0.2746 -3.0004 -1.6434
H -1.3881 -2.1455 0.9526
C 1.7535 -2.3132 -1.7924
H 2.1001 -3.2656 -2.1913
H 1.5036 3.0694 -1.2731
H 0.9480 -1.1403 1.3076
H 1.6123 -1.6312 -2.6321
H 0.1792 3.5330 1.4931
C 0.7429 -0.4570 0.4751

Vibrational wavenumbers, cm⁻¹: 61, 76, 105, 127, 194, 216, 244, 272, 290, 351, 360, 416, 446, 482, 519, 642, 751, 774, 807, 814, 832, 867, 883, 902, 916, 932, 954, 978, 999, 1034, 1046, 1062, 1066, 1073, 1086, 1095, 1127, 1137, 1145, 1174, 1203, 1212, 1223, 1234, 1276, 1291, 1301, 1319, 1323, 1337, 1352, 1376, 1380, 1389, 1396, 1408, 1417, 1443, 1473, 1482, 1485, 1493, 1498, 1506, 1508, 1516, 1518, 2991, 2998, 3003, 3009, 3015, 3022, 3027, 3036, 3052, 3061, 3068, 3071, 3076, 3108, 3119, 3137, 3142, 3163, 3222, 3235
Zero-point energy: 181.8 kcal/mol
Entropy at 298.15 K (vibrations below 60 cm^-1 counted as 60): 436.7 J/(mol K)
Rotational constants (GHz): 1.521, 0.771, 0.574

### O=C(CF)/N=C\c1ccccc1, C9H8FNO

20
O=C(CF)/N=C\c1ccccc1 C9H8FNO
N 1.7524 1.1164 1.1478
H 3.9486 0.2533 -0.7462
C -1.7260 1.1230 0.0639
O 2.7786 -0.9135 1.4468
C -2.6273 -0.9957 -0.6264
C 0.5103 1.3573 1.0333
C 2.8860 0.0138 -0.7255
H -3.4295 -1.5761 -1.0589
H 0.1820 2.3406 1.3651
C -1.4716 -1.6302 -0.1797
H 2.7265 -0.9766 -1.1466
H -1.3813 -2.7042 -0.2551
C -0.4352 -0.8918 0.3755
F 2.2037 0.9397 -1.4817
C -2.7557 0.3832 -0.5016
H -3.6546 0.8784 -0.8391
C -0.5516 0.4973 0.4883
C 2.4257 -0.0109 0.7224
H 0.4414 -1.4000 0.7498
H -1.8225 2.1960 0.1678

Vibrational wavenumbers, cm⁻¹: 29, 39, 78, 116, 136, 209, 250, 362, 409, 418, 477, 490, 574, 623, 681, 687, 711, 766, 796, 850, 863, 938, 983, 996, 1014, 1017, 1039, 1050, 1101, 1112, 1177, 1206, 1220, 1249, 1269, 1328, 1362, 1385, 1433, 1484, 1492, 1534, 1630, 1649, 1730, 1756, 3074, 3109, 3136, 3178, 3189, 3200, 3210, 3216
Zero-point energy: 95.8 kcal/mol
Entropy at 298.15 K (vibrations below 60 cm^-1 counted as 60): 429.4 J/(mol K)
Rotational constants (GHz): 1.743, 0.599, 0.576

### O=C(/C=C/C(F)(F)F)CC1CCC1, C9H11F3O

24
O=C(/C=C/C(F)(F)F)CC1CCC1 C9H11F3O
O 0.1748 1.2174 -1.1943
C 2.8015 0.3576 -1.6375
C 0.5376 0.1670 -0.7100
C -2.7065 -0.8472 1.3012
H -3.4066 0.6444 2.8584
H -4.0344 0.8886 1.2189
H -3.4372 -1.5231 0.8623
H -2.2187 0.0942 -0.5999
F 4.4416 -0.2198 -3.1912
H 2.5223 1.3015 -2.0862
H -1.8784 2.1047 0.7948
F 4.4748 -1.2687 -1.3096
F 5.0805 0.7965 -1.4048
C -1.8615 1.1275 1.2686
C -1.7331 -0.1107 0.3547
H 0.1375 -0.9034 1.0726
C 1.9302 -0.3405 -0.9149
H -2.1574 -1.3740 2.0833
C 4.2018 -0.0936 -1.8808
H 2.2092 -1.2838 -0.4651
H -1.0897 1.1159 2.0405
C -3.1848 0.5343 1.8001
H -0.4357 -1.6785 -0.3815
C -0.3679 -0.7064 0.1204

Vibrational wavenumbers, cm⁻¹: 22, 33, 68, 77, 105, 132, 143, 189, 230, 280, 328, 390, 403, 454, 528, 566, 595, 617, 652, 727, 774, 803, 843, 866, 903, 918, 932, 938, 967, 988, 1004, 1046, 1097, 1126, 1154, 1175, 1188, 1204, 1221, 1256, 1259, 1269, 1278, 1292, 1297, 1321, 1335, 1362, 1419, 1451, 1484, 1492, 1519, 1711, 1765, 3007, 3041, 3048, 3051, 3071, 3075, 3114, 3128, 3138, 3195, 3202
Zero-point energy: 117.6 kcal/mol
Entropy at 298.15 K (vibrations below 60 cm^-1 counted as 60): 478.8 J/(mol K)
Rotational constants (GHz): 2.579, 0.249, 0.243

### C=C[C@H](CC(C)=O)C[C@H](C=C)C(=C)C, C13H20O

34
C=C[C@H](CC(C)=O)C[C@H](C=C)C(=C)C C13H20O
C 0.0093 0.5860 -0.1688
H -1.7007 2.4998 -0.0018
H 1.6349 0.6842 -2.3433
H 1.1868 -0.5920 -4.9106
C -1.8186 2.4730 1.0714
C -1.2998 -0.9030 1.3351
H -2.0886 2.3147 3.6493
C -1.0517 -1.9248 2.1528
C 2.6430 -1.6180 0.8007
C 0.0667 -0.5639 -3.0799
H -2.4003 3.2650 1.5228
C -1.2805 1.5121 1.8262
C -1.4548 1.4956 3.3163
C 2.2107 -0.5638 0.1102
H 2.0348 -1.0083 -2.4779
H 2.8078 0.3452 0.1008
H 0.5374 1.5434 -0.2195
H 0.3944 0.2182 1.9104
H -0.8525 0.6509 -0.8348
C 0.2635 -0.1641 -4.5202
C 0.9349 -0.5246 -0.6765
H -1.6824 -2.8021 2.1648
C -0.4772 0.3564 1.2616
H -2.1483 -0.9455 0.6585
H -0.5828 -0.4916 -5.1154
H 0.4250 -1.4835 -0.5670
H -1.8979 0.5541 3.6426
H -0.2063 -1.9064 2.8290
H -0.4866 1.5822 3.8140
H 0.3593 0.9205 -4.5844
H 2.0665 -2.5334 0.8382
H 3.5761 -1.5916 1.3452
O -0.9666 -1.0632 -2.6924
C 1.2445 -0.3218 -2.1574

Vibrational wavenumbers, cm⁻¹: 28, 40, 48, 61, 75, 83, 88, 107, 140, 164, 183, 227, 250, 276, 292, 313, 352, 376, 403, 457, 471, 489, 524, 566, 610, 673, 695, 721, 816, 836, 847, 898, 908, 913, 932, 940, 956, 979, 994, 1003, 1019, 1021, 1025, 1068, 1070, 1103, 1129, 1131, 1170, 1202, 1226, 1249, 1267, 1301, 1306, 1320, 1326, 1331, 1368, 1384, 1398, 1405, 1412, 1452, 1454, 1456, 1464, 1474, 1486, 1486, 1491, 1504, 1684, 1691, 1700, 1773, 3016, 3019, 3020, 3029, 3043, 3052, 3070, 3087, 3092, 3113, 3120, 3127, 3135, 3142, 3144, 3150, 3163, 3231, 3233, 3238
Zero-point energy: 186.3 kcal/mol
Entropy at 298.15 K (vibrations below 60 cm^-1 counted as 60): 555.4 J/(mol K)
Rotational constants (GHz): 0.878, 0.406, 0.346

### C=C[C@H](CC(C)=O)C[C@@H](C=C)C(=C)C, C13H20O

34
C=C[C@H](CC(C)=O)C[C@@H](C=C)C(=C)C C13H20O
C -1.4617 -1.0020 0.6724
H -2.1651 2.5968 -2.4390
C -1.5440 -2.0418 -0.1566
C -1.3274 3.2047 -2.1219
C 0.9631 -2.6761 2.6613
C 0.6185 0.1552 -3.1445
H -2.4914 -2.5057 -0.3897
C -0.1838 -0.3106 1.0440
H 0.5092 3.3100 -1.1193
O -0.7903 -1.9472 4.0928
H -0.8053 0.2918 3.0359
H 1.5070 -0.2004 -3.6617
C -0.2291 1.2368 -1.0092
H -0.1213 -0.6479 -3.1279
H 0.7382 1.6318 0.8840
C -0.3228 2.6810 -1.4215
C -0.0221 -1.6685 3.1982
C 0.9333 0.5979 -1.7473
H 1.9456 -2.2260 2.5202
C 2.1579 0.4781 -1.2298
H -1.0095 1.6727 0.9334
C -0.1590 1.1276 0.5145
H 0.6465 -0.8586 0.5943
H 1.0259 -3.5221 3.3385
H 0.1853 0.9775 -3.7166
H -1.3396 4.2503 -2.3931
H 0.6176 -3.0227 1.6865
H 2.3917 0.7933 -0.2223
H -2.3669 -0.6084 1.1274
H 0.9452 0.1819 2.8098
H 2.9664 0.0590 -1.8130
H -0.6581 -2.4529 -0.6252
C -0.0114 -0.2920 2.5693
H -1.1425 0.7364 -1.3439

Vibrational wavenumbers, cm⁻¹: 24, 42, 52, 56, 77, 83, 98, 108, 139, 175, 200, 218, 249, 269, 290, 335, 370, 380, 415, 421, 480, 528, 536, 566, 576, 673, 712, 721, 785, 816, 829, 896, 910, 936, 940, 944, 955, 997, 1002, 1018, 1020, 1022, 1023, 1061, 1068, 1100, 1120, 1133, 1173, 1183, 1249, 1260, 1265, 1277, 1304, 1318, 1320, 1352, 1362, 1378, 1393, 1397, 1410, 1447, 1457, 1462, 1471, 1475, 1487, 1488, 1495, 1505, 1685, 1690, 1701, 1771, 3023, 3026, 3026, 3034, 3043, 3058, 3070, 3088, 3099, 3114, 3127, 3130, 3136, 3139, 3145, 3145, 3161, 3229, 3232, 3235
Zero-point energy: 186.4 kcal/mol
Entropy at 298.15 K (vibrations below 60 cm^-1 counted as 60): 552.6 J/(mol K)
Rotational constants (GHz): 1.142, 0.348, 0.330